Calculated conformers (gas phase, atoms numbered as in the SMILES, hydrogens last, ±0.4 kJ/mol):

C[Si](C)(C)[C@@H]1C(=O)N[C@H]1CC#N:

conformer  shape                                 relative energy (kJ/mol)
1          C1-Si2-C5-C6 48°; N8-C9-C10-C11 171°  0.0
2          C1-Si2-C5-C6 45°; N8-C9-C10-C11 -67°  0.4
3          C1-Si2-C5-C6 46°; N8-C9-C10-C11 55°   4.8

C[Si](C)(C)[C@@H]1C(=O)N[C@@H]1CO:

conformer  shape                                                       relative energy (kJ/mol)
1          C1-Si2-C5-C6 -89°; N8-C9-C10-O11 -51°; C9-C10-O11-H26 48°   0.0
2          C1-Si2-C5-C6 -80°; N8-C9-C10-O11 67°; C9-C10-O11-H26 -177°  3.8
3          C1-Si2-C5-C6 161°; N8-C9-C10-O11 64°; C9-C10-O11-H26 -74°   4.6
4          C1-Si2-C5-C6 -80°; N8-C9-C10-O11 63°; C9-C10-O11-H26 73°    5.8
5          C1-Si2-C5-C6 -81°; N8-C9-C10-O11 177°; C9-C10-O11-H26 67°   6.1

C[Si](C)(C)[C@@H]1C(=O)N[C@H]1Cc1ccccc1:

conformer  shape                                                       relative energy (kJ/mol)
1          C1-Si2-C5-C6 46°; N8-C9-C10-C11 173°; C9-C10-C11-C12 78°    0.0
2          C1-Si2-C5-C6 -73°; N8-C9-C10-C11 -65°; C9-C10-C11-C12 -84°  3.0
3          C1-Si2-C5-C6 -76°; N8-C9-C10-C11 58°; C9-C10-C11-C12 -80°   7.9
4          C1-Si2-C5-C6 -73°; N8-C9-C10-C11 61°; C9-C10-C11-C12 101°   8.0

C[Si](C)(C)[C@@H]1C(=O)N[C@@H]1Oc1ccccc1:

conformer  shape                                                       relative energy (kJ/mol)
1          C1-Si2-C5-C6 165°; N8-C9-O10-C11 76°; C9-O10-C11-C12 179°   0.0
2          C1-Si2-C5-C6 44°; N8-C9-O10-C11 169°; C9-O10-C11-C12 -170°  2.1

C[Si](C)(C)[C@@H]1C(=O)N[C@H]1Oc1ccccc1:

conformer  shape                                                     relative energy (kJ/mol)
1          C1-Si2-C5-C6 47°; N8-C9-O10-C11 -77°; C9-O10-C11-C12 2°   0.0
2          C1-Si2-C5-C6 49°; N8-C9-O10-C11 177°; C9-O10-C11-C12 73°  6.2
3          C1-Si2-C5-C6 48°; N8-C9-O10-C11 67°; C9-O10-C11-C12 107°  6.6

C[Si](C)(C)[C@@H]1C(=O)N[C@@H]1c1ccc(N)cc1:

conformer  shape                                                        relative energy (kJ/mol)
1          C1-Si2-C5-C6 -79°; N8-C9-C10-C11 -17°; C12-C13-N14-H31 -27°  0.0
2          C1-Si2-C5-C6 161°; N8-C9-C10-C11 -17°; C12-C13-N14-H31 26°   0.1